**Enthalpies of homolysis (computed, isolated molecules, 298.15 K, ±0.5 kcal/mol)**

**NC(CO)Cc1ccc(F)cc1**

{"bond": "C-C", "radicals_formed": "N[CH]CO + [CH2]c1ccc(F)cc1", "enthalpy_of_homolysis_kcal_per_mol": 72.9}
{"bond": "C-C", "radicals_formed": "N[CH]Cc1ccc(F)cc1 + [CH2]O", "enthalpy_of_homolysis_kcal_per_mol": 82.0}
{"bond": "C-N", "radicals_formed": "amino radical ([NH2]) + OC[CH]Cc1ccc(F)cc1", "enthalpy_of_homolysis_kcal_per_mol": 89.0}
{"bond": "C-H", "radicals_formed": "NC([CH]c1ccc(F)cc1)CO + hydrogen atom ([H])", "enthalpy_of_homolysis_kcal_per_mol": 89.2}
{"bond": "C-H", "radicals_formed": "N[C](CO)Cc1ccc(F)cc1 + hydrogen atom ([H])", "enthalpy_of_homolysis_kcal_per_mol": 92.4}
{"bond": "C-H", "radicals_formed": "NC([CH]O)Cc1ccc(F)cc1 + hydrogen atom ([H])", "enthalpy_of_homolysis_kcal_per_mol": 94.4}
{"bond": "C-O", "radicals_formed": "[CH2]C(N)Cc1ccc(F)cc1 + hydroxyl radical ([OH])", "enthalpy_of_homolysis_kcal_per_mol": 97.1}
{"bond": "N-H", "radicals_formed": "[NH]C(CO)Cc1ccc(F)cc1 + hydrogen atom ([H])", "enthalpy_of_homolysis_kcal_per_mol": 101.0}
{"bond": "C-C", "radicals_formed": "[CH2]C(N)CO + Fc1cc[c]cc1", "enthalpy_of_homolysis_kcal_per_mol": 104.2}
{"bond": "O-H", "radicals_formed": "NC(C[O])Cc1ccc(F)cc1 + hydrogen atom ([H])", "enthalpy_of_homolysis_kcal_per_mol": 106.3}
{"bond": "C-H", "radicals_formed": "NC(CO)Cc1[c]cc(F)cc1 + hydrogen atom ([H])", "enthalpy_of_homolysis_kcal_per_mol": 112.9}
{"bond": "C-H", "radicals_formed": "NC(CO)Cc1c[c]c(F)cc1 + hydrogen atom ([H])", "enthalpy_of_homolysis_kcal_per_mol": 115.0}
{"bond": "C-F", "radicals_formed": "NC(CO)Cc1cc[c]cc1 + fluorine atom ([F])", "enthalpy_of_homolysis_kcal_per_mol": 126.4}

**CSc1ccc(Cl)o1**

{"bond": "C-S", "radicals_formed": "methyl radical ([CH3]) + [S]c1ccc(Cl)o1", "enthalpy_of_homolysis_kcal_per_mol": 59.6}
{"bond": "C-S", "radicals_formed": "C[S] + Clc1cc[c]o1", "enthalpy_of_homolysis_kcal_per_mol": 94.5}
{"bond": "C-H", "radicals_formed": "[CH2]Sc1ccc(Cl)o1 + hydrogen atom ([H])", "enthalpy_of_homolysis_kcal_per_mol": 96.0}
{"bond": "C-Cl", "radicals_formed": "CSc1cc[c]o1 + chlorine atom ([Cl])", "enthalpy_of_homolysis_kcal_per_mol": 100.5}
{"bond": "C-H", "radicals_formed": "CSc1[c]cc(Cl)o1 + hydrogen atom ([H])", "enthalpy_of_homolysis_kcal_per_mol": 120.2}
{"bond": "C-H", "radicals_formed": "CSc1c[c]c(Cl)o1 + hydrogen atom ([H])", "enthalpy_of_homolysis_kcal_per_mol": 120.9}

**COC(=O)C(O)C(=O)OCCc1ccccc1**

{"bond": "C-C", "radicals_formed": "COC(=O)[CH]O + O=[C]OCCc1ccccc1", "enthalpy_of_homolysis_kcal_per_mol": 75.9}
{"bond": "C-C", "radicals_formed": "CO[C]=O + O=C([CH]O)OCCc1ccccc1", "enthalpy_of_homolysis_kcal_per_mol": 76.0}
{"bond": "C-C", "radicals_formed": "[CH2]OC(=O)C(O)C(=O)OC + benzyl radical ([CH2]c1ccccc1)", "enthalpy_of_homolysis_kcal_per_mol": 80.3}
{"bond": "C-H", "radicals_formed": "COC(=O)[C](O)C(=O)OCCc1ccccc1 + hydrogen atom ([H])", "enthalpy_of_homolysis_kcal_per_mol": 83.8}
{"bond": "C-O", "radicals_formed": "methyl radical ([CH3]) + [O]C(=O)C(O)C(=O)OCCc1ccccc1", "enthalpy_of_homolysis_kcal_per_mol": 88.9}
{"bond": "C-O", "radicals_formed": "COC(=O)[CH]C(=O)OCCc1ccccc1 + hydroxyl radical ([OH])", "enthalpy_of_homolysis_kcal_per_mol": 90.8}
{"bond": "C-H", "radicals_formed": "COC(=O)C(O)C(=O)OC[CH]c1ccccc1 + hydrogen atom ([H])", "enthalpy_of_homolysis_kcal_per_mol": 91.6}
{"bond": "C-O", "radicals_formed": "COC(=O)C(O)C([O])=O + [CH2]Cc1ccccc1", "enthalpy_of_homolysis_kcal_per_mol": 93.5}
{"bond": "C-H", "radicals_formed": "[CH2]OC(=O)C(O)C(=O)OCCc1ccccc1 + hydrogen atom ([H])", "enthalpy_of_homolysis_kcal_per_mol": 100.3}
{"bond": "C-H", "radicals_formed": "COC(=O)C(O)C(=O)O[CH]Cc1ccccc1 + hydrogen atom ([H])", "enthalpy_of_homolysis_kcal_per_mol": 100.6}
{"bond": "C-O", "radicals_formed": "methoxy radical (C[O]) + O=[C]C(O)C(=O)OCCc1ccccc1", "enthalpy_of_homolysis_kcal_per_mol": 100.8}
{"bond": "C-O", "radicals_formed": "COC(=O)C(O)[C]=O + [O]CCc1ccccc1", "enthalpy_of_homolysis_kcal_per_mol": 101.6}
{"bond": "C-C", "radicals_formed": "[CH2]COC(=O)C(O)C(=O)OC + phenyl radical ([c]1ccccc1)", "enthalpy_of_homolysis_kcal_per_mol": 105.9}
{"bond": "C-H", "radicals_formed": "COC(=O)C(O)C(=O)OCCc1[c]cccc1 + hydrogen atom ([H])", "enthalpy_of_homolysis_kcal_per_mol": 112.2}
{"bond": "O-H", "radicals_formed": "COC(=O)C([O])C(=O)OCCc1ccccc1 + hydrogen atom ([H])", "enthalpy_of_homolysis_kcal_per_mol": 112.5}
{"bond": "C-H", "radicals_formed": "COC(=O)C(O)C(=O)OCCc1c[c]ccc1 + hydrogen atom ([H])", "enthalpy_of_homolysis_kcal_per_mol": 112.6}
{"bond": "C-H", "radicals_formed": "COC(=O)C(O)C(=O)OCCc1cc[c]cc1 + hydrogen atom ([H])", "enthalpy_of_homolysis_kcal_per_mol": 112.9}

**C=CCCOC(F)(F)F**

{"bond": "C-C", "radicals_formed": "allyl radical ([CH2]C=C) + [CH2]OC(F)(F)F", "enthalpy_of_homolysis_kcal_per_mol": 76.4}
{"bond": "C-H", "radicals_formed": "C=C[CH]COC(F)(F)F + hydrogen atom ([H])", "enthalpy_of_homolysis_kcal_per_mol": 87.8}
{"bond": "C-H", "radicals_formed": "C=CC[CH]OC(F)(F)F + hydrogen atom ([H])", "enthalpy_of_homolysis_kcal_per_mol": 99.2}
{"bond": "C-O", "radicals_formed": "[CH2]CC=C + [O]C(F)(F)F", "enthalpy_of_homolysis_kcal_per_mol": 99.5}
{"bond": "C-C", "radicals_formed": "vinyl radical ([CH]=C) + [CH2]COC(F)(F)F", "enthalpy_of_homolysis_kcal_per_mol": 101.4}
{"bond": "C-O", "radicals_formed": "C=CCC[O] + F[C](F)F", "enthalpy_of_homolysis_kcal_per_mol": 105.2}
{"bond": "C-H", "radicals_formed": "C=[C]CCOC(F)(F)F + hydrogen atom ([H])", "enthalpy_of_homolysis_kcal_per_mol": 108.4}
{"bond": "C-H", "radicals_formed": "[CH]=CCCOC(F)(F)F + hydrogen atom ([H])", "enthalpy_of_homolysis_kcal_per_mol": 111.2}
{"bond": "C-F", "radicals_formed": "C=CCCO[C](F)F + fluorine atom ([F])", "enthalpy_of_homolysis_kcal_per_mol": 128.2}

**CSCCC(C)N[N+](=O)[O-]**

{"bond": "N-N", "radicals_formed": "CSCCC(C)[NH] + O=[N+][O-]", "enthalpy_of_homolysis_kcal_per_mol": 51.3}
{"bond": "C-S", "radicals_formed": "C[S] + [CH2]CC(C)N[N+](=O)[O-]", "enthalpy_of_homolysis_kcal_per_mol": 73.3}
{"bond": "C-S", "radicals_formed": "methyl radical ([CH3]) + CC(CC[S])N[N+](=O)[O-]", "enthalpy_of_homolysis_kcal_per_mol": 74.2}
{"bond": "C-C", "radicals_formed": "[CH2]SC + [CH2]C(C)N[N+](=O)[O-]", "enthalpy_of_homolysis_kcal_per_mol": 83.1}
{"bond": "C-C", "radicals_formed": "CSCC[CH]N[N+](=O)[O-] + methyl radical ([CH3])", "enthalpy_of_homolysis_kcal_per_mol": 83.6}
{"bond": "C-C", "radicals_formed": "[CH2]CSC + C[CH]N[N+](=O)[O-]", "enthalpy_of_homolysis_kcal_per_mol": 83.8}
{"bond": "C-H", "radicals_formed": "CS[CH]CC(C)N[N+](=O)[O-] + hydrogen atom ([H])", "enthalpy_of_homolysis_kcal_per_mol": 91.9}
{"bond": "C-N", "radicals_formed": "C[CH]CCSC + [NH][N+](=O)[O-]", "enthalpy_of_homolysis_kcal_per_mol": 92.2}
{"bond": "C-H", "radicals_formed": "[CH2]SCCC(C)N[N+](=O)[O-] + hydrogen atom ([H])", "enthalpy_of_homolysis_kcal_per_mol": 94.6}
{"bond": "C-H", "radicals_formed": "CSCC[C](C)N[N+](=O)[O-] + hydrogen atom ([H])", "enthalpy_of_homolysis_kcal_per_mol": 95.3}
{"bond": "C-H", "radicals_formed": "CSC[CH]C(C)N[N+](=O)[O-] + hydrogen atom ([H])", "enthalpy_of_homolysis_kcal_per_mol": 98.1}
{"bond": "N-H", "radicals_formed": "CSCCC(C)[N][N+](=O)[O-] + hydrogen atom ([H])", "enthalpy_of_homolysis_kcal_per_mol": 101.1}
{"bond": "C-H", "radicals_formed": "[CH2]C(CCSC)N[N+](=O)[O-] + hydrogen atom ([H])", "enthalpy_of_homolysis_kcal_per_mol": 102.7}

**COC1CCCCC1CO**

{"bond": "C-O", "radicals_formed": "methyl radical ([CH3]) + [O]C1CCCCC1CO", "enthalpy_of_homolysis_kcal_per_mol": 83.4}
{"bond": "C-C", "radicals_formed": "COC1[CH]CCCC1 + [CH2]O", "enthalpy_of_homolysis_kcal_per_mol": 88.3}
{"bond": "C-O", "radicals_formed": "methoxy radical (C[O]) + OCC1[CH]CCCC1", "enthalpy_of_homolysis_kcal_per_mol": 88.6}
{"bond": "C-H", "radicals_formed": "COC1CCCCC1[CH]O + hydrogen atom ([H])", "enthalpy_of_homolysis_kcal_per_mol": 93.4}
{"bond": "C-H", "radicals_formed": "CO[C]1CCCCC1CO + hydrogen atom ([H])", "enthalpy_of_homolysis_kcal_per_mol": 95.8}
{"bond": "C-O", "radicals_formed": "[CH2]C1CCCCC1OC + hydroxyl radical ([OH])", "enthalpy_of_homolysis_kcal_per_mol": 96.2}
{"bond": "C-H", "radicals_formed": "[CH2]OC1CCCCC1CO + hydrogen atom ([H])", "enthalpy_of_homolysis_kcal_per_mol": 96.6}
{"bond": "C-H", "radicals_formed": "COC1C[CH]CCC1CO + hydrogen atom ([H])", "enthalpy_of_homolysis_kcal_per_mol": 99.0}
{"bond": "C-H", "radicals_formed": "COC1CCC[CH]C1CO + hydrogen atom ([H])", "enthalpy_of_homolysis_kcal_per_mol": 99.1}
{"bond": "C-H", "radicals_formed": "COC1CC[CH]CC1CO + hydrogen atom ([H])", "enthalpy_of_homolysis_kcal_per_mol": 99.2}
{"bond": "C-H", "radicals_formed": "COC1CCCC[C]1CO + hydrogen atom ([H])", "enthalpy_of_homolysis_kcal_per_mol": 99.3}
{"bond": "C-H", "radicals_formed": "COC1[CH]CCCC1CO + hydrogen atom ([H])", "enthalpy_of_homolysis_kcal_per_mol": 99.6}
{"bond": "O-H", "radicals_formed": "COC1CCCCC1C[O] + hydrogen atom ([H])", "enthalpy_of_homolysis_kcal_per_mol": 105.8}

**CCc1cc(C)no1**

{"bond": "C-C", "radicals_formed": "methyl radical ([CH3]) + [CH2]c1cc(C)no1", "enthalpy_of_homolysis_kcal_per_mol": 76.9}
{"bond": "C-H", "radicals_formed": "C[CH]c1cc(C)no1 + hydrogen atom ([H])", "enthalpy_of_homolysis_kcal_per_mol": 86.0}
{"bond": "C-H", "radicals_formed": "[CH2]c1cc(CC)on1 + hydrogen atom ([H])", "enthalpy_of_homolysis_kcal_per_mol": 92.3}
{"bond": "C-H", "radicals_formed": "[CH2]Cc1cc(C)no1 + hydrogen atom ([H])", "enthalpy_of_homolysis_kcal_per_mol": 101.2}
{"bond": "C-C", "radicals_formed": "CCc1c[c]no1 + methyl radical ([CH3])", "enthalpy_of_homolysis_kcal_per_mol": 108.6}
{"bond": "C-C", "radicals_formed": "ethyl radical ([CH2]C) + Cc1c[c]on1", "enthalpy_of_homolysis_kcal_per_mol": 109.9}
{"bond": "C-H", "radicals_formed": "CCc1[c]c(C)no1 + hydrogen atom ([H])", "enthalpy_of_homolysis_kcal_per_mol": 120.7}